Deprotonation enthalpies of CC(=O)c1cc(S(C)(=O)=O)oc1N(C)C, computed (isolated molecules, 298.15 K, ±3 kJ/mol)

ion formed	atom	deprotonation enthalpy (kJ/mol)
[CH2-]S(=O)(=O)c1cc(C(C)=O)c(N(C)C)o1	C	1496
[CH2-]C(=O)c1cc(S(C)(=O)=O)oc1N(C)C	C	1499